Vibrations, calculated (gas phase, harmonic):

**CCC(=C=O)Oc1ccccc1, C10H10O2**

Vibrational wavenumbers, cm⁻¹: 33, 48, 71, 107, 154, 196, 234, 252, 353, 402, 420, 458, 500, 515, 613, 620, 667, 703, 748, 768, 791, 840, 852, 910, 981, 988, 999, 1017, 1043, 1078, 1092, 1098, 1170, 1181, 1222, 1261, 1272, 1324, 1351, 1364, 1414, 1423, 1480, 1492, 1503, 1514, 1526, 1641, 1649, 2183, 3028, 3046, 3079, 3125, 3130, 3185, 3193, 3205, 3210, 3215
Zero-point energy: 110.0 kcal/mol
Entropy at 298.15 K (vibrations below 60 cm^-1 counted as 60): 441.7 J/(mol K)
Rotational constants (GHz): 1.617, 0.570, 0.507

**CC(=O)CC[C@@H](CN)C(N)=O, C7H14N2O2**

Vibrational wavenumbers, cm⁻¹: 38, 47, 63, 108, 145, 174, 188, 249, 259, 288, 303, 336, 370, 430, 447, 482, 527, 613, 640, 717, 750, 784, 803, 842, 876, 946, 950, 986, 1007, 1037, 1076, 1088, 1142, 1148, 1180, 1204, 1226, 1265, 1308, 1338, 1367, 1382, 1385, 1409, 1416, 1434, 1468, 1477, 1485, 1487, 1513, 1621, 1660, 1737, 1772, 3010, 3032, 3039, 3042, 3080, 3085, 3093, 3105, 3111, 3163, 3491, 3510, 3590, 3696
Zero-point energy: 135.9 kcal/mol
Entropy at 298.15 K (vibrations below 60 cm^-1 counted as 60): 461.5 J/(mol K)
Rotational constants (GHz): 1.751, 0.723, 0.593

**CN(C)[C@@H]1CNCNC[C@@H](NC(=O)[C@@]23CCCC[C@H]2CSCC3)C1, C18H34N4OS**

Vibrational wavenumbers, cm⁻¹: 14, 27, 50, 58, 76, 91, 106, 111, 130, 159, 170, 184, 205, 227, 237, 243, 255, 262, 266, 287, 301, 316, 318, 346, 353, 379, 386, 399, 405, 409, 451, 460, 462, 487, 500, 520, 541, 542, 548, 577, 588, 606, 676, 689, 692, 770, 773, 786, 802, 823, 841, 862, 868, 870, 887, 920, 925, 935, 943, 952, 979, 987, 1005, 1018, 1023, 1036, 1056, 1070, 1076, 1098, 1106, 1115, 1119, 1120, 1126, 1140, 1145, 1152, 1158, 1167, 1170, 1180, 1193, 1196, 1204, 1224, 1232, 1245, 1259, 1269, 1280, 1287, 1302, 1303, 1311, 1318, 1324, 1343, 1348, 1356, 1361, 1362, 1369, 1372, 1375, 1378, 1388, 1393, 1395, 1407, 1410, 1423, 1435, 1448, 1472, 1473, 1476, 1480, 1483, 1484, 1485, 1491, 1494, 1496, 1502, 1503, 1504, 1506, 1508, 1515, 1519, 1528, 1557, 1702, 2969, 2970, 2973, 2988, 2990, 3016, 3019, 3025, 3025, 3031, 3033, 3042, 3043, 3045, 3065, 3065, 3066, 3072, 3074, 3074, 3079, 3079, 3086, 3087, 3087, 3105, 3106, 3107, 3111, 3127, 3130, 3567, 3585, 3614
Zero-point energy: 329.2 kcal/mol
Entropy at 298.15 K (vibrations below 60 cm^-1 counted as 60): 667.3 J/(mol K)
Rotational constants (GHz): 0.319, 0.165, 0.144

**CN(C)[C@@H]1CNCNC[C@@H](NC(=O)[C@]23CCCC[C@H]2CSCC3)C1, C18H34N4OS**

Vibrational wavenumbers, cm⁻¹: 12, 26, 30, 49, 64, 87, 108, 128, 135, 160, 180, 192, 196, 228, 242, 253, 263, 279, 288, 290, 297, 309, 314, 345, 359, 377, 384, 390, 397, 432, 435, 462, 464, 470, 498, 515, 536, 548, 581, 594, 633, 657, 677, 696, 751, 770, 781, 790, 796, 821, 825, 832, 856, 868, 888, 911, 913, 929, 937, 957, 978, 993, 994, 1016, 1022, 1038, 1041, 1058, 1060, 1075, 1092, 1101, 1116, 1121, 1128, 1139, 1147, 1161, 1162, 1166, 1174, 1184, 1188, 1202, 1205, 1225, 1235, 1246, 1257, 1273, 1274, 1288, 1300, 1306, 1314, 1323, 1332, 1336, 1348, 1356, 1369, 1369, 1371, 1375, 1380, 1380, 1388, 1390, 1392, 1408, 1414, 1420, 1430, 1446, 1466, 1468, 1473, 1476, 1477, 1483, 1488, 1490, 1492, 1492, 1500, 1502, 1502, 1512, 1516, 1519, 1523, 1532, 1538, 1709, 2956, 2972, 2978, 2996, 3011, 3023, 3024, 3025, 3029, 3033, 3038, 3043, 3046, 3056, 3057, 3065, 3068, 3071, 3073, 3075, 3076, 3077, 3081, 3087, 3100, 3105, 3110, 3112, 3115, 3122, 3127, 3537, 3559, 3626
Zero-point energy: 329.3 kcal/mol
Entropy at 298.15 K (vibrations below 60 cm^-1 counted as 60): 666.2 J/(mol K)
Rotational constants (GHz): 0.376, 0.126, 0.113